## Heats of reaction, calculated (gas phase, 298.15 K, from a machine-learned potential, ±0.9 kcal/mol)

reaction,type,ΔH (kcal/mol),ΔG (kcal/mol)
O=C(O)CCC(O)(O)c1ccncc1 + O[N+](=O)[O-] -> O=C(O)CCC(O)(O)c1ccnc([N+](=O)[O-])c1 + O,nitration of the aromatic ring with nitric acid,-28.9,-27.2
O=C(O)CCC(O)(O)c1ccncc1 + O[N+](=O)[O-] -> O=C(O)CCC(O)(O)c1ccncc1[N+](=O)[O-] + O,nitration of the aromatic ring with nitric acid,-23.8,-21.8
O=[N+]([O-])C(O)(O)Cc1cccs1 + C -> CC(O)(O)[N+](=O)[O-] + Cc1cccs1,exchange of groups with methane,2.9,-0.1
O=[N+]([O-])C(O)(O)Cc1cccs1 + O[N+](=O)[O-] -> O=[N+]([O-])c1csc(CC(O)(O)[N+](=O)[O-])c1 + O,nitration of the aromatic ring with nitric acid,-28.2,-26.6